## Calculated binding of pairs of molecules (isolated molecules, best geometry found, against the relaxed molecules far apart, machine-learned potential, ±0.4 kJ/mol)

pair: binding energy (kJ/mol)
thiophene (c1ccsc1) with phenol (Oc1ccccc1): 22.3
C=NCBr with acetonitrile (CC#N): 22.8